Conformers of NN(C(=O)O)C(=O)O (computed, gas phase, atoms numbered as in the SMILES, hydrogens last, ±0.1 kcal/mol):

conformer	shape	energy above the lowest (kcal/mol)
1	H9-N1-N2-C3 123°; N1-N2-C3-O4 180°; N2-C3-O5-H11 0°; N1-N2-C6-O7 0°; N2-C6-O8-H12 0°; hydrogen bond O8-H···O4 1.67 Å	0.00
2	H9-N1-N2-C3 58°; N1-N2-C3-O4 0°; N2-C3-O5-H11 -180°; N1-N2-C6-O7 -180°; N2-C6-O8-H12 0°	7.75

12
NN(C(=O)O)C(=O)O conformer 1, 0.00 kcal/mol
N -1.10 -0.92 -0.47
N -0.11 -0.04 0.01
C 1.16 -0.18 -0.53
O 2.09 0.52 -0.19
O 1.28 -1.14 -1.42
C -0.50 0.92 0.98
O -1.63 0.95 1.36
O 0.46 1.72 1.39
H -1.48 -1.42 0.32
H -1.85 -0.36 -0.85
H 0.39 -1.54 -1.50
H 1.30 1.48 0.92

12
NN(C(=O)O)C(=O)O conformer 2, 7.75 kcal/mol
N 0.97 0.83 0.77
N 0.02 0.12 0.01
C 0.15 -1.27 0.02
O 1.03 -1.81 0.64
O -0.77 -1.90 -0.70
C -0.97 0.89 -0.65
O -1.84 0.42 -1.32
O -0.81 2.19 -0.44
H 1.89 0.59 0.41
H 0.93 0.49 1.72
H -0.57 -2.84 -0.60
H -0.03 2.28 0.14